**Calculated conformers (gas phase, atoms numbered as in the SMILES, hydrogens last, from a machine-learned potential, ±0.4 kJ/mol)**

**C#CC[C@H]1CC[C@H](Oc2ccccc2)C1**

| conformer | shape | energy above the lowest (kJ/mol) |
| --- | --- | --- |
| 1 | C2-C3-C4-C5 -58°; C6-C7-O8-C9 175°; C7-O8-C9-C10 -7° | 0.0 |
| 2 | C2-C3-C4-C5 -59°; C6-C7-O8-C9 78°; C7-O8-C9-C10 0° | 0.3 |
| 3 | C2-C3-C4-C5 62°; C6-C7-O8-C9 75°; C7-O8-C9-C10 178° | 1.3 |
| 4 | C2-C3-C4-C5 180°; C6-C7-O8-C9 74°; C7-O8-C9-C10 0° | 1.5 |
| 5 | C2-C3-C4-C5 -65°; C6-C7-O8-C9 168°; C7-O8-C9-C10 -3° | 2.5 |

**C=C[C@H](COC)S/C=C\c1ccc([N+](=O)[O-])cc1**

| conformer | shape | energy above the lowest (kJ/mol) |
| --- | --- | --- |
| 1 | C1-C2-C3-C4 -125°; C2-C3-C4-O5 -60°; C3-C4-O5-C6 -179°; C2-C3-S7-C8 -70°; C3-S7-C8-C9 -165° | 0.0 |
| 2 | C1-C2-C3-C4 -124°; C2-C3-C4-O5 -61°; C3-C4-O5-C6 -178°; C2-C3-S7-C8 -70°; C3-S7-C8-C9 -180° | 0.6 |
| 3 | C1-C2-C3-C4 6°; C2-C3-C4-O5 65°; C3-C4-O5-C6 179°; C2-C3-S7-C8 59°; C3-S7-C8-C9 159° | 2.1 |
| 4 | C1-C2-C3-C4 -125°; C2-C3-C4-O5 65°; C3-C4-O5-C6 -179°; C2-C3-S7-C8 -61°; C3-S7-C8-C9 175° | 2.2 |
| 5 | C1-C2-C3-C4 11°; C2-C3-C4-O5 173°; C3-C4-O5-C6 177°; C2-C3-S7-C8 -152°; C3-S7-C8-C9 167° | 3.7 |

**O=C(CN[C@H]1O[C@H]2CNCC[C@@H]2S1)[C@H]1COCCSC1**

| conformer | shape | energy above the lowest (kJ/mol) |
| --- | --- | --- |
| 1 | O1-C2-C3-N4 -16°; C2-C3-N4-C5 -95°; C3-N4-C5-O6 -73°; O1-C2-C14-C15 -28°; O6 on C7 equatorial; S13 on C12 equatorial | 0.0 |
| 2 | O1-C2-C3-N4 11°; C2-C3-N4-C5 -155°; C3-N4-C5-O6 61°; O1-C2-C14-C15 -73°; O6 on C7 equatorial; S13 on C12 equatorial | 5.7 |
| 3 | O1-C2-C3-N4 -132°; C2-C3-N4-C5 74°; C3-N4-C5-O6 -65°; O1-C2-C14-C15 -85°; O6 on C7 equatorial; S13 on C12 equatorial | 9.8 |
| 4 | O1-C2-C3-N4 -15°; C2-C3-N4-C5 -67°; C3-N4-C5-O6 170°; O1-C2-C14-C15 -34°; O6 on C7 equatorial; S13 on C12 equatorial | 14.7 |
| 5 | O1-C2-C3-N4 -150°; C2-C3-N4-C5 89°; C3-N4-C5-O6 172°; O1-C2-C14-C15 -86°; O6 on C7 equatorial; S13 on C12 equatorial | 14.8 |